# Bond lengths and angles (calculated, gas phase, atoms numbered as in the SMILES, hydrogens last)

## CC(=O)N[C@]12CCCCS[C@H]1C[C@H](/C=N/c1ccccc1)S2

{"bond": "C1-C2", "length_angstrom": 1.511}
{"bond": "C2=O3", "length_angstrom": 1.221}
{"bond": "C2-N4", "length_angstrom": 1.360}
{"bond": "N4-C5", "length_angstrom": 1.475}
{"bond": "C5-C6", "length_angstrom": 1.534}
{"bond": "C6-C7", "length_angstrom": 1.535}
{"bond": "C7-C8", "length_angstrom": 1.528}
{"bond": "C8-C9", "length_angstrom": 1.520}
{"bond": "C9-S10", "length_angstrom": 1.811}
{"bond": "S10-C11", "length_angstrom": 1.808}
{"bond": "C11-C12", "length_angstrom": 1.523}
{"bond": "C12-C13", "length_angstrom": 1.528}
{"bond": "C13-C14", "length_angstrom": 1.491}
{"bond": "C14=N15", "length_angstrom": 1.271}
{"bond": "N15-C16", "length_angstrom": 1.413}
{"bond": "C16:C17", "length_angstrom": 1.395}
{"bond": "C17:C18", "length_angstrom": 1.391}
{"bond": "C18:C19", "length_angstrom": 1.390}
{"bond": "C19:C20", "length_angstrom": 1.392}
{"bond": "C20:C21", "length_angstrom": 1.388}
{"bond": "C13-S22", "length_angstrom": 1.830}
{"bond": "C11-C5", "length_angstrom": 1.540}
{"bond": "C21:C16", "length_angstrom": 1.395}
{"bond": "S22-C5", "length_angstrom": 1.837}

{"angle": "C1-C2-O3", "value_degrees": 121.0}
{"angle": "C1-C2-N4", "value_degrees": 114.5}
{"angle": "O3-C2-N4", "value_degrees": 124.4}
{"angle": "C2-N4-C5", "value_degrees": 128.2}
{"angle": "N4-C5-C6", "value_degrees": 111.4}
{"angle": "N4-C5-C11", "value_degrees": 109.5}
{"angle": "N4-C5-S22", "value_degrees": 106.4}
{"angle": "C6-C5-C11", "value_degrees": 116.9}
{"angle": "C6-C5-S22", "value_degrees": 107.4}
{"angle": "C11-C5-S22", "value_degrees": 104.5}
{"angle": "C5-C6-C7", "value_degrees": 116.6}
{"angle": "C6-C7-C8", "value_degrees": 113.6}
{"angle": "C7-C8-C9", "value_degrees": 115.5}
{"angle": "C8-C9-S10", "value_degrees": 115.6}

## CC(=O)N[C@]12CCCCS[C@H]1C[C@@H](/C=N\c1ccccc1)S2

{"bond": "C1-C2", "length_angstrom": 1.509}
{"bond": "C2=O3", "length_angstrom": 1.219}
{"bond": "C2-N4", "length_angstrom": 1.363}
{"bond": "N4-C5", "length_angstrom": 1.454}
{"bond": "C5-C6", "length_angstrom": 1.533}
{"bond": "C6-C7", "length_angstrom": 1.530}
{"bond": "C7-C8", "length_angstrom": 1.526}
{"bond": "C8-C9", "length_angstrom": 1.519}
{"bond": "C9-S10", "length_angstrom": 1.808}
{"bond": "S10-C11", "length_angstrom": 1.805}
{"bond": "C11-C12", "length_angstrom": 1.523}
{"bond": "C12-C13", "length_angstrom": 1.525}
{"bond": "C13-C14", "length_angstrom": 1.500}
{"bond": "C14=N15", "length_angstrom": 1.273}
{"bond": "N15-C16", "length_angstrom": 1.413}
{"bond": "C16:C17", "length_angstrom": 1.395}
{"bond": "C17:C18", "length_angstrom": 1.390}
{"bond": "C18:C19", "length_angstrom": 1.390}
{"bond": "C19:C20", "length_angstrom": 1.392}
{"bond": "C20:C21", "length_angstrom": 1.388}
{"bond": "C13-S22", "length_angstrom": 1.821}
{"bond": "C11-C5", "length_angstrom": 1.556}
{"bond": "C21:C16", "length_angstrom": 1.395}
{"bond": "S22-C5", "length_angstrom": 1.845}

{"angle": "C1-C2-O3", "value_degrees": 122.1}
{"angle": "C1-C2-N4", "value_degrees": 115.1}
{"angle": "O3-C2-N4", "value_degrees": 122.8}
{"angle": "C2-N4-C5", "value_degrees": 125.0}
{"angle": "N4-C5-C6", "value_degrees": 105.2}
{"angle": "N4-C5-C11", "value_degrees": 110.1}
{"angle": "N4-C5-S22", "value_degrees": 111.3}
{"angle": "C6-C5-C11", "value_degrees": 116.5}
{"angle": "C6-C5-S22", "value_degrees": 108.4}
{"angle": "C11-C5-S22", "value_degrees": 105.4}
{"angle": "C5-C6-C7", "value_degrees": 117.5}
{"angle": "C6-C7-C8", "value_degrees": 114.3}
{"angle": "C7-C8-C9", "value_degrees": 115.3}
{"angle": "C8-C9-S10", "value_degrees": 115.8}

## CC(=O)N[C@]12CCCCS[C@@H]1C[C@H](/C=N\c1ccccc1)S2

{"bond": "C1-C2", "length_angstrom": 1.509}
{"bond": "C2=O3", "length_angstrom": 1.219}
{"bond": "C2-N4", "length_angstrom": 1.359}
{"bond": "N4-C5", "length_angstrom": 1.447}
{"bond": "C5-C6", "length_angstrom": 1.530}
{"bond": "C6-C7", "length_angstrom": 1.526}
{"bond": "C7-C8", "length_angstrom": 1.532}
{"bond": "C8-C9", "length_angstrom": 1.522}
{"bond": "C9-S10", "length_angstrom": 1.825}
{"bond": "S10-C11", "length_angstrom": 1.810}
{"bond": "C11-C12", "length_angstrom": 1.524}
{"bond": "C12-C13", "length_angstrom": 1.524}
{"bond": "C13-C14", "length_angstrom": 1.501}
{"bond": "C14=N15", "length_angstrom": 1.272}
{"bond": "N15-C16", "length_angstrom": 1.413}
{"bond": "C16:C17", "length_angstrom": 1.394}
{"bond": "C17:C18", "length_angstrom": 1.390}
{"bond": "C18:C19", "length_angstrom": 1.392}
{"bond": "C19:C20", "length_angstrom": 1.390}
{"bond": "C20:C21", "length_angstrom": 1.391}
{"bond": "C13-S22", "length_angstrom": 1.828}
{"bond": "C11-C5", "length_angstrom": 1.545}
{"bond": "C21:C16", "length_angstrom": 1.395}
{"bond": "S22-C5", "length_angstrom": 1.848}

{"angle": "C1-C2-O3", "value_degrees": 122.2}
{"angle": "C1-C2-N4", "value_degrees": 115.2}
{"angle": "O3-C2-N4", "value_degrees": 122.6}
{"angle": "C2-N4-C5", "value_degrees": 123.2}
{"angle": "N4-C5-C6", "value_degrees": 111.8}
{"angle": "N4-C5-C11", "value_degrees": 109.3}
{"angle": "N4-C5-S22", "value_degrees": 110.4}
{"angle": "C6-C5-C11", "value_degrees": 112.8}
{"angle": "C6-C5-S22", "value_degrees": 108.4}
{"angle": "C11-C5-S22", "value_degrees": 103.8}
{"angle": "C5-C6-C7", "value_degrees": 114.9}
{"angle": "C6-C7-C8", "value_degrees": 114.9}
{"angle": "C7-C8-C9", "value_degrees": 115.9}
{"angle": "C8-C9-S10", "value_degrees": 117.4}

## C[C@H](c1nncc2ccncc12)N1CCCC[C@@H](CO)C1

{"bond": "C1-C2", "length_angstrom": 1.524}
{"bond": "C2-C3", "length_angstrom": 1.516}
{"bond": "C3:N4", "length_angstrom": 1.309}
{"bond": "N4:N5", "length_angstrom": 1.370}
{"bond": "N5:C6", "length_angstrom": 1.304}
{"bond": "C6:C7", "length_angstrom": 1.421}
{"bond": "C7:C8", "length_angstrom": 1.408}
{"bond": "C8:C9", "length_angstrom": 1.372}
{"bond": "C9:N10", "length_angstrom": 1.358}
{"bond": "N10:C11", "length_angstrom": 1.316}
{"bond": "C11:C12", "length_angstrom": 1.417}
{"bond": "C2-N13", "length_angstrom": 1.468}
{"bond": "N13-C14", "length_angstrom": 1.458}
{"bond": "C14-C15", "length_angstrom": 1.522}
{"bond": "C15-C16", "length_angstrom": 1.527}
{"bond": "C16-C17", "length_angstrom": 1.531}
{"bond": "C17-C18", "length_angstrom": 1.533}
{"bond": "C18-C19", "length_angstrom": 1.517}
{"bond": "C19-O20", "length_angstrom": 1.422}
{"bond": "C18-C21", "length_angstrom": 1.528}
{"bond": "C12:C3", "length_angstrom": 1.432}
{"bond": "C21-N13", "length_angstrom": 1.464}
{"bond": "C12:C7", "length_angstrom": 1.397}

{"angle": "C1-C2-C3", "value_degrees": 113.1}
{"angle": "C1-C2-N13", "value_degrees": 115.1}
{"angle": "C3-C2-N13", "value_degrees": 107.9}
{"angle": "C2-C3-N4", "value_degrees": 117.2}
{"angle": "C2-C3-C12", "value_degrees": 120.3}
{"angle": "N4-C3-C12", "value_degrees": 122.5}
{"angle": "C3-N4-N5", "value_degrees": 120.7}
{"angle": "N4-N5-C6", "value_degrees": 119.4}
{"angle": "N5-C6-C7", "value_degrees": 123.9}
{"angle": "C6-C7-C8", "value_degrees": 124.5}
{"angle": "C6-C7-C12", "value_degrees": 116.6}
{"angle": "C8-C7-C12", "value_degrees": 118.9}
{"angle": "C7-C8-C9", "value_degrees": 118.2}
{"angle": "C8-C9-N10", "value_degrees": 123.9}

## C1C[C@H]2CSCC[C@H]2OCS1

{"bond": "C1-C2", "length_angstrom": 1.528}
{"bond": "C2-C3", "length_angstrom": 1.533}
{"bond": "C3-C4", "length_angstrom": 1.526}
{"bond": "C4-S5", "length_angstrom": 1.807}
{"bond": "S5-C6", "length_angstrom": 1.807}
{"bond": "C6-C7", "length_angstrom": 1.521}
{"bond": "C7-C8", "length_angstrom": 1.523}
{"bond": "C8-O9", "length_angstrom": 1.433}
{"bond": "O9-C10", "length_angstrom": 1.396}
{"bond": "C10-S11", "length_angstrom": 1.823}
{"bond": "S11-C1", "length_angstrom": 1.811}
{"bond": "C8-C3", "length_angstrom": 1.532}

{"angle": "C2-C1-S11", "value_degrees": 112.9}
{"angle": "C1-C2-C3", "value_degrees": 117.1}
{"angle": "C2-C3-C4", "value_degrees": 111.3}
{"angle": "C2-C3-C8", "value_degrees": 113.6}
{"angle": "C4-C3-C8", "value_degrees": 110.5}
{"angle": "C3-C4-S5", "value_degrees": 112.7}
{"angle": "C4-S5-C6", "value_degrees": 98.0}
{"angle": "S5-C6-C7", "value_degrees": 112.3}
{"angle": "C6-C7-C8", "value_degrees": 112.3}
{"angle": "C7-C8-O9", "value_degrees": 107.2}
{"angle": "C7-C8-C3", "value_degrees": 112.7}
{"angle": "O9-C8-C3", "value_degrees": 108.8}
{"angle": "C8-O9-C10", "value_degrees": 116.2}
{"angle": "O9-C10-S11", "value_degrees": 113.9}

## C1C[C@H]2CSCC[C@@H]2OCS1

{"bond": "C1-C2", "length_angstrom": 1.526}
{"bond": "C2-C3", "length_angstrom": 1.533}
{"bond": "C3-C4", "length_angstrom": 1.530}
{"bond": "C4-S5", "length_angstrom": 1.801}
{"bond": "S5-C6", "length_angstrom": 1.803}
{"bond": "C6-C7", "length_angstrom": 1.519}
{"bond": "C7-C8", "length_angstrom": 1.522}
{"bond": "C8-O9", "length_angstrom": 1.430}
{"bond": "O9-C10", "length_angstrom": 1.395}
{"bond": "C10-S11", "length_angstrom": 1.824}
{"bond": "S11-C1", "length_angstrom": 1.810}
{"bond": "C8-C3", "length_angstrom": 1.529}

{"angle": "C2-C1-S11", "value_degrees": 112.9}
{"angle": "C1-C2-C3", "value_degrees": 117.8}
{"angle": "C2-C3-C4", "value_degrees": 107.2}
{"angle": "C2-C3-C8", "value_degrees": 114.4}
{"angle": "C4-C3-C8", "value_degrees": 111.3}
{"angle": "C3-C4-S5", "value_degrees": 114.6}
{"angle": "C4-S5-C6", "value_degrees": 96.4}
{"angle": "S5-C6-C7", "value_degrees": 111.5}
{"angle": "C6-C7-C8", "value_degrees": 113.8}
{"angle": "C7-C8-O9", "value_degrees": 105.7}
{"angle": "C7-C8-C3", "value_degrees": 113.5}
{"angle": "O9-C8-C3", "value_degrees": 108.4}
{"angle": "C8-O9-C10", "value_degrees": 116.4}
{"angle": "O9-C10-S11", "value_degrees": 113.6}